**Calculated tautomeric equilibria (gas phase, 298.15 K, ±0.02 eV)**

| tautomer A | tautomer B | ΔH (A to B) (eV) | ΔG (A to B) (eV) |
| --- | --- | --- | --- |
| CC(N=O)[N+](=O)[O-] | CC(=NO)[N+](=O)[O-] | -0.646 | -0.622 |
| CC(N=O)[N+](=O)[O-] | CC(N=O)=[N+]([O-])O | 0.067 | 0.109 |
| COCNC(=O)C(N)C1CC1 | COCN=C(O)C(N)C1CC1 | 0.610 | 0.610 |
| COCNC(=O)C(N)C1CC1 | COCNC(O)C(N)=C1CC1 | 1.449 | 1.437 |
| COCNC(=O)C(N)C1CC1 | COCNC(O)C(=N)C1CC1 | 0.808 | 0.810 |
| COCNC(=O)C(N)C1CC1 | COCNC(O)=C(N)C1CC1 | 1.082 | 1.074 |
| O=C(O)CC(CF)=NO | O=C(O)C=C(CF)NO | 0.355 | 0.384 |
| O=C(O)CC(CF)=NO | ON=C(C=C(O)O)CF | 0.578 | 0.605 |
| O=C(O)CC(CF)=NO | O=NC(CF)CC(=O)O | 0.750 | 0.729 |
| O=C(O)CC(CF)=NO | O=NC(C=C(O)O)CF | 1.633 | 1.658 |
| CC(C)(C)c1coc(O)n1 | CC(C)(C)c1coc(=O)[nH]1 | -0.394 | -0.406 |
| CNc1cnncn1 | CN=c1cnnc[nH]1 | 0.545 | 0.569 |
| CNc1cnncn1 | CN=c1cn[nH]cn1 | 0.348 | 0.340 |
| NC(=O)CC(=O)c1ccccc1C(N)=O | NC(=O)C=C(O)c1ccccc1C(N)=O | 0.010 | -0.010 |
| NC(=O)CC(=O)c1ccccc1C(N)=O | N=C(O)c1ccccc1C(=O)CC(N)=O | 0.630 | 0.634 |
| NC(=O)CC(=O)c1ccccc1C(N)=O | N=C(O)C=C(O)c1ccccc1C(N)=O | 0.609 | 0.633 |
| NC(=O)CC(=O)c1ccccc1C(N)=O | N=C(O)C=C(O)c1ccccc1C(=N)O | 1.185 | 1.218 |